Conformers (computed, isolated molecules, atoms numbered as in the SMILES, hydrogens last, machine-learned potential, ±0.4 kJ/mol):

CC(=O)[C@H](CF)CC=O:

{"conformer": "1", "shape": "C1-C2-C4-C5 -104°; C2-C4-C5-F6 177°; C2-C4-C7-C8 -65°; C4-C7-C8-O9 4°", "relative_energy_kj_per_mol": 0.0}
{"conformer": "2", "shape": "C1-C2-C4-C5 -44°; C2-C4-C5-F6 -58°; C2-C4-C7-C8 -161°; C4-C7-C8-O9 3°", "relative_energy_kj_per_mol": 2.9}
{"conformer": "3", "shape": "C1-C2-C4-C5 -67°; C2-C4-C5-F6 -60°; C2-C4-C7-C8 -68°; C4-C7-C8-O9 -11°", "relative_energy_kj_per_mol": 5.3}
{"conformer": "4", "shape": "C1-C2-C4-C5 -17°; C2-C4-C5-F6 175°; C2-C4-C7-C8 60°; C4-C7-C8-O9 -3°", "relative_energy_kj_per_mol": 6.7}
{"conformer": "5", "shape": "C1-C2-C4-C5 -96°; C2-C4-C5-F6 60°; C2-C4-C7-C8 -167°; C4-C7-C8-O9 1°", "relative_energy_kj_per_mol": 7.0}

CP(C)[C@H]1S[C@H](NOC(=O)Nc2ccc3csnc3c2)OC[C@H]1O:

{"conformer": "1", "shape": "C1-P2-C4-S5 59°; S5-C6-N7-O8 170°; C6-N7-O8-C9 -87°; N7-O8-C9-O10 -5°; O8-C9-N11-C12 180°; P2 on C4 equatorial; N7 on C6 axial; O24 on C23 axial", "relative_energy_kj_per_mol": 0.0}
{"conformer": "2", "shape": "C1-P2-C4-S5 -43°; S5-C6-N7-O8 171°; C6-N7-O8-C9 -85°; N7-O8-C9-O10 -6°; O8-C9-N11-C12 -178°; P2 on C4 equatorial; N7 on C6 axial; O24 on C23 axial", "relative_energy_kj_per_mol": 0.2}
{"conformer": "3", "shape": "C1-P2-C4-S5 -174°; S5-C6-N7-O8 170°; C6-N7-O8-C9 -84°; N7-O8-C9-O10 -5°; O8-C9-N11-C12 177°; P2 on C4 equatorial; N7 on C6 axial; O24 on C23 axial", "relative_energy_kj_per_mol": 5.1}
{"conformer": "4", "shape": "C1-P2-C4-S5 82°; S5-C6-N7-O8 53°; C6-N7-O8-C9 -102°; N7-O8-C9-O10 -11°; O8-C9-N11-C12 -180°; P2 on C4 equatorial; N7 on C6 axial; O24 on C23 axial; hydrogen bond N7-H···O10 2.01 Å", "relative_energy_kj_per_mol": 8.6}
{"conformer": "5", "shape": "C1-P2-C4-S5 -60°; S5-C6-N7-O8 170°; C6-N7-O8-C9 -86°; N7-O8-C9-O10 -5°; O8-C9-N11-C12 180°; P2 on C4 equatorial; N7 on C6 axial; O24 on C23 axial", "relative_energy_kj_per_mol": 9.0}

CP(C)[C@H]1S[C@H](NOC(=O)Nc2ccc3csnc3c2)OC[C@@H]1O:

{"conformer": "1", "shape": "C1-P2-C4-S5 72°; S5-C6-N7-O8 160°; C6-N7-O8-C9 113°; N7-O8-C9-O10 -178°; O8-C9-N11-C12 -178°; P2 on C4 axial; N7 on C6 equatorial; O24 on C23 axial", "relative_energy_kj_per_mol": 0.0}
{"conformer": "2", "shape": "C1-P2-C4-S5 -42°; S5-C6-N7-O8 169°; C6-N7-O8-C9 -84°; N7-O8-C9-O10 -6°; O8-C9-N11-C12 -179°", "relative_energy_kj_per_mol": 2.3}
{"conformer": "3", "shape": "C1-P2-C4-S5 -96°; S5-C6-N7-O8 168°; C6-N7-O8-C9 -86°; N7-O8-C9-O10 -3°; O8-C9-N11-C12 174°; P2 on C4 equatorial; N7 on C6 axial; O24 on C23 equatorial", "relative_energy_kj_per_mol": 4.6}
{"conformer": "4", "shape": "C1-P2-C4-S5 -67°; S5-C6-N7-O8 167°; C6-N7-O8-C9 -87°; N7-O8-C9-O10 -3°; O8-C9-N11-C12 177°", "relative_energy_kj_per_mol": 18.1}
{"conformer": "5", "shape": "C1-P2-C4-S5 -96°; S5-C6-N7-O8 54°; C6-N7-O8-C9 -103°; N7-O8-C9-O10 -10°; O8-C9-N11-C12 180°; P2 on C4 equatorial; N7 on C6 axial; O24 on C23 equatorial; hydrogen bond N7-H···O10 2.01 Å", "relative_energy_kj_per_mol": 18.5}

CP(C)[C@H]1S[C@@H](NOC(=O)Nc2ccc3csnc3c2)OC[C@@H]1O:

{"conformer": "1", "shape": "C1-P2-C4-S5 66°; S5-C6-N7-O8 171°; C6-N7-O8-C9 85°; N7-O8-C9-O10 -11°; O8-C9-N11-C12 174°; P2 on C4 axial; N7 on C6 axial; O24 on C23 axial", "relative_energy_kj_per_mol": 0.0}
{"conformer": "2", "shape": "C1-P2-C4-S5 -39°; S5-C6-N7-O8 -74°; C6-N7-O8-C9 -86°; N7-O8-C9-O10 -4°; O8-C9-N11-C12 175°; P2 on C4 equatorial; N7 on C6 equatorial; O24 on C23 equatorial", "relative_energy_kj_per_mol": 5.0}
{"conformer": "3", "shape": "C1-P2-C4-S5 63°; S5-C6-N7-O8 -37°; C6-N7-O8-C9 -81°; N7-O8-C9-O10 12°; O8-C9-N11-C12 -174°; P2 on C4 equatorial; N7 on C6 equatorial; O24 on C23 equatorial", "relative_energy_kj_per_mol": 8.8}
{"conformer": "4", "shape": "C1-P2-C4-S5 -167°; S5-C6-N7-O8 -179°; C6-N7-O8-C9 -95°; N7-O8-C9-O10 -11°; O8-C9-N11-C12 177°; hydrogen bond N7-H···O10 2.08 Å", "relative_energy_kj_per_mol": 9.8}
{"conformer": "5", "shape": "C1-P2-C4-S5 -39°; S5-C6-N7-O8 -65°; C6-N7-O8-C9 122°; N7-O8-C9-O10 -179°; O8-C9-N11-C12 -174°", "relative_energy_kj_per_mol": 12.5}